Computed molecules in contact (gas phase, best geometry found, against the relaxed molecules far apart, ±0.1 kcal/mol)

pair: interaction energy (kcal/mol)
O with S: -2.9
C#CC[C@@H](F)Cl with S: -3.0
COC(C)OC with CC#N: -4.0
CC#CCN with C=O: -4.0
C#C[SiH3] with F: -4.6
C=CC(=O)CF with c1ccncc1: -5.8
N[C@@H](CF)CBr with Nc1ccccc1: -6.5
C/N=C(/C)N with N#Cc1ccccc1: -7.3
CC#CN1CC1 with c1cnc[nH]1: -7.5
CP(C)/C=N/N with c1cc[nH]c1: -8.4
C[C@@H](O)Br with c1ccncc1: -11.7
O=C1OC[C@@H]1O with NC=O: -15.6